Bond strengths of NC(=S)CC1CCC1 (computed, gas phase, 298.15 K, from a machine-learned potential, ±0.5 kcal/mol):

bond	radicals formed	bond dissociation enthalpy (kcal/mol)
C-N	[NH2] + S=[C]CC1CCC1	98.2
C-C	N[C]=S + [CH2]C1CCC1	84.3
C-C	[CH2]C(N)=S + [CH]1CCC1	81.1
N-H	[NH]C(=S)CC1CCC1 + [H]	94.8
C-H	NC(=S)[CH]C1CCC1 + [H]	88.8
C-H	NC(=S)C[C]1CCC1 + [H]	97.8
C-H	NC(=S)CC1[CH]CC1 + [H]	100.1
C-H	NC(=S)CC1C[CH]C1 + [H]	100.1